**Bond dissociation enthalpies (computed, isolated molecules, 298.15 K, some bonds left out, machine-learned potential, ±0.02 eV)**

CC(C)(C)CC(=O)C=CO

bond	radicals formed	bond dissociation enthalpy (eV)
C-O	[CH]=CC(=O)CC(C)(C)C + [OH]	5.187
C-H	CC(C)(C)CC(=O)[C]=CO + [H]	5.033
C-C	CC(C)(C)C[C]=O + [CH]=CO	4.620
C-H	[CH2]C(C)(C)CC(=O)C=CO + [H]	4.448
O-H	CC(C)(C)CC(=O)C=C[O] + [H]	4.089
C-H	CC(C)(C)[CH]C(=O)C=CO + [H]	3.986
C-C	[CH2]C(C)(C)C + O=[C]C=CO	3.818
C-C	[CH3] + C[C](C)CC(=O)C=CO	3.735
C-C	C[C](C)C + [CH2]C(=O)C=CO	3.482

CCc1cc(NC(C)=O)ccn1

bond	radicals formed	bond dissociation enthalpy (eV)
C-H	CCc1cc(NC(C)=O)[c]cn1 + [H]	4.933
C-H	CCc1[c]c(NC(C)=O)ccn1 + [H]	4.897
C-N	CCc1c[c]ccn1 + CC([NH])=O	4.777
C-H	CCc1cc(NC(C)=O)c[c]n1 + [H]	4.643
C-H	[CH2]Cc1cc(NC(C)=O)ccn1 + [H]	4.419
N-H	CCc1cc([N]C(C)=O)ccn1 + [H]	4.352
C-C	[CH2]C + CC(=O)Nc1c[c]ncc1	4.303
C-H	[CH2]C(=O)Nc1ccnc(CC)c1 + [H]	4.250
C-C	CCc1cc(N[C]=O)ccn1 + [CH3]	3.828
C-H	C[CH]c1cc(NC(C)=O)ccn1 + [H]	3.813
C-N	CCc1cc([NH])ccn1 + C[C]=O	3.751
C-C	[CH3] + [CH2]c1cc(NC(C)=O)ccn1	3.442

COC(=O)C1CN(C(C)(C)C)CCO1

bond	radicals formed	bond dissociation enthalpy (eV)
C-H	[CH2]C(C)(C)N1CCOC(C(=O)OC)C1 + [H]	4.397
C-H	[CH2]OC(=O)C1CN(C(C)(C)C)CCO1 + [H]	4.314
C-O	C[O] + CC(C)(C)N1CCOC([C]=O)C1	4.294
C-H	COC(=O)C1CN(C(C)(C)C)C[CH]O1 + [H]	4.270
C-H	COC(=O)C1CN(C(C)(C)C)[CH]CO1 + [H]	4.044
C-H	COC(=O)C1[CH]N(C(C)(C)C)CCO1 + [H]	3.998
C-C	CO[C]=O + CC(C)(C)N1C[CH]OCC1	3.883
C-O	[CH3] + CC(C)(C)N1CCOC(C([O])=O)C1	3.795
C-C	COC(=O)C1CN([C](C)C)CCO1 + [CH3]	3.559
C-N	COC(=O)C1C[N]CCO1 + C[C](C)C	3.347

C=CC1CC(S)CCC1=O

bond	radicals formed	bond dissociation enthalpy (eV)
C-H	[CH]=CC1CC(S)CCC1=O + [H]	4.799
C-H	C=[C]C1CC(S)CCC1=O + [H]	4.667
C-H	C=CC1[CH]C(S)CCC1=O + [H]	4.273
C-H	C=CC1CC(S)[CH]CC1=O + [H]	4.232
C-H	C=CC1C[C](S)CCC1=O + [H]	4.032
C-H	C=CC1CC(S)C[CH]C1=O + [H]	3.987
C-C	[CH]=C + O=C1[CH]CC(S)CC1	3.950
S-H	C=CC1CC([S])CCC1=O + [H]	3.786
C-H	C=C[C]1CC(S)CCC1=O + [H]	3.415
C-S	C=CC1C[CH]CCC1=O + [SH]	3.210